Heats of reaction, computed (isolated molecules, 298.15 K, ±0.7 kcal/mol):

| reaction | heat of reaction (kcal/mol) | ΔG (kcal/mol) | log10 K |
| --- | --- | --- | --- |
| CC(C)CC(=O)NCN(C)C + chlorine (ClCl) ⇌ CC(C)C(Cl)C(=O)NCN(C)C + hydrogen chloride (Cl) | -29.4 | -28.6 | 20.9 |
| CC(C)CC(=O)NCN(C)C + water (O) ⇌ CC(C)CC(=O)O + CN(C)CN | 6.1 | 4.3 | -3.2 |
| Nc1cc2ccc(CO)cc2o1 + chlorine (ClCl) ⇌ Nc1cc2cc(Cl)c(CO)cc2o1 + hydrogen chloride (Cl) | -29.8 | -28.8 | 21.1 |
| Nc1cc2ccc(CO)cc2o1 ⇌ Nc1cc2ccc(C=O)cc2o1 + hydrogen ([H][H]) | 12.0 | 3.8 | -2.8 |
| FC(F)(F)CCCCC(F)(F)F + chlorine (ClCl) ⇌ FC(F)(F)CCCC(Cl)C(F)(F)F + hydrogen chloride (Cl) | -25.1 | -24.6 | 18.0 |
| FC(F)(F)CCCCC(F)(F)F + methane (C) ⇌ CCCCCC(F)(F)F + fluoroform (FC(F)F) | 9.8 | 7.2 | -5.3 |
| Nc1c[nH]c(N)n1 + nitric acid (O[N+](=O)[O-]) ⇌ Nc1nc(N)c([N+](=O)[O-])[nH]1 + water (O) | -38.8 | -37.0 | 27.1 |
| Nc1c[nH]c(N)n1 + chlorine (ClCl) ⇌ Nc1nc(N)c(Cl)[nH]1 + hydrogen chloride (Cl) | -26.8 | -26.5 | 19.4 |
| Nc1cccc(NC(=O)CS)c1 + methane (C) ⇌ CC(=O)Nc1cccc(N)c1 + methanethiol (CS) | 3.8 | 0.8 | -0.6 |
| Nc1cccc(NC(=O)CS)c1 + nitric acid (O[N+](=O)[O-]) ⇌ Nc1cc(NC(=O)CS)cc([N+](=O)[O-])c1 + water (O) | -31.0 | -29.5 | 21.6 |
| CSC1CCC(=O)C(Br)C1 + chlorine (ClCl) ⇌ CSC1CC(Br)C(=O)CC1Cl + hydrogen chloride (Cl) | -28.7 | -27.9 | 20.5 |
| CSC1CCC(=O)C(Br)C1 + chlorine (ClCl) ⇌ CSC1CCC(=O)C(Br)C1Cl + hydrogen chloride (Cl) | -28.1 | -27.2 | 19.9 |